Dissociation curves (calculated, gas phase, molecules kept rigid in the shapes that they have in contact, zero with the same shapes far apart, machine-learned potential, ±0.1 kcal/mol)

C=NCCCO and CC, O···C:

distance (Å)  interaction energy (kcal/mol)
3.12          -1.0
3.32          -1.9
3.52          -2.0
3.72          -1.9
3.92          -1.7
4.22          -1.3
4.52          -1.0
5.02          -0.6
5.52          -0.4
6.52          -0.1
7.52          -0.1
9.52          0.0

S and C#C, S···C:

distance (Å)  interaction energy (kcal/mol)
3.59          -0.7
3.79          -1.4
3.99          -1.6
4.19          -1.5
4.39          -1.3
4.69          -1.0
4.99          -0.8
5.49          -0.5
5.99          -0.3
6.99          -0.1
7.99          -0.1
9.99          0.0